Bond lengths and angles (computed, isolated molecules, atoms numbered as in the SMILES, hydrogens last)

**c1cncc(CN[C@@H]2SCCN[C@@H]3CCCC[C@H]23)c1**

bond	length (Å)
C1:C2	1.388
C2:N3	1.337
N3:C4	1.333
C4:C5	1.397
C5-C6	1.504
C6-N7	1.451
N7-C8	1.433
C8-S9	1.866
S9-C10	1.810
C10-C11	1.522
C11-N12	1.461
N12-C13	1.475
C13-C14	1.528
C14-C15	1.523
C15-C16	1.523
C16-C17	1.523
C17-C18	1.531
C5:C19	1.389
C19:C1	1.390
C18-C8	1.544
C18-C13	1.533

angle	value (degrees)
C2-C1-C19	118.5
C1-C2-N3	123.4
C2-N3-C4	117.2
N3-C4-C5	124.2
C4-C5-C6	120.8
C4-C5-C19	117.4
C6-C5-C19	121.8
C5-C6-N7	110.3
C6-N7-C8	115.7
N7-C8-S9	114.0
N7-C8-C18	112.1
S9-C8-C18	112.3
C8-S9-C10	100.3
S9-C10-C11	116.4

**c1cncc(CN[C@@H]2SCCN[C@H]3CCCC[C@@H]32)c1**

bond	length (Å)
C1:C2	1.392
C2:N3	1.333
N3:C4	1.337
C4:C5	1.391
C5-C6	1.503
C6-N7	1.461
N7-C8	1.441
C8-S9	1.852
S9-C10	1.811
C10-C11	1.520
C11-N12	1.460
N12-C13	1.464
C13-C14	1.530
C14-C15	1.537
C15-C16	1.525
C16-C17	1.538
C17-C18	1.535
C5:C19	1.393
C19:C1	1.386
C18-C8	1.523
C18-C13	1.529

angle	value (degrees)
C2-C1-C19	118.7
C1-C2-N3	123.5
C2-N3-C4	116.9
N3-C4-C5	124.4
C4-C5-C6	120.9
C4-C5-C19	117.6
C6-C5-C19	121.5
C5-C6-N7	110.7
C6-N7-C8	115.0
N7-C8-S9	113.5
N7-C8-C18	110.5
S9-C8-C18	112.6
C8-S9-C10	97.6
S9-C10-C11	114.7

**c1cncc(CO[C@@]23CCCCC[C@@]24SCCCC[C@@H]4OC3)c1**

bond	length (Å)
C1:C2	1.392
C2:N3	1.334
N3:C4	1.336
C4:C5	1.391
C5-C6	1.497
C6-O7	1.424
O7-C8	1.435
C8-C9	1.532
C9-C10	1.532
C10-C11	1.525
C11-C12	1.523
C12-C13	1.531
C13-C14	1.541
C14-S15	1.823
S15-C16	1.815
C16-C17	1.528
C17-C18	1.525
C18-C19	1.526
C19-C20	1.516
C20-O21	1.421
O21-C22	1.422
C5:C23	1.392
C23:C1	1.386
C14-C8	1.563
C22-C8	1.557
C20-C14	1.541

angle	value (degrees)
C2-C1-C23	118.6
C1-C2-N3	123.6
C2-N3-C4	116.9
N3-C4-C5	124.3
C4-C5-C6	120.6
C4-C5-C23	117.7
C6-C5-C23	121.7
C5-C6-O7	106.7
C6-O7-C8	119.1
O7-C8-C9	112.7
O7-C8-C14	109.6
O7-C8-C22	103.9
C9-C8-C14	117.7
C9-C8-C22	110.7

**c1cncc(CO[C@@H]2CCN[C@@H]3COCC[C@@H]32)c1**

bond	length (Å)
C1:C2	1.393
C2:N3	1.333
N3:C4	1.337
C4:C5	1.390
C5-C6	1.505
C6-O7	1.416
O7-C8	1.424
C8-C9	1.516
C9-C10	1.527
C10-N11	1.457
N11-C12	1.455
C12-C13	1.518
C13-O14	1.417
O14-C15	1.418
C15-C16	1.518
C16-C17	1.527
C5:C18	1.393
C18:C1	1.385
C17-C8	1.528
C17-C12	1.543

angle	value (degrees)
C2-C1-C18	118.7
C1-C2-N3	123.6
C2-N3-C4	116.9
N3-C4-C5	124.4
C4-C5-C6	121.3
C4-C5-C18	117.7
C6-C5-C18	121.0
C5-C6-O7	113.0
C6-O7-C8	114.7
O7-C8-C9	106.7
O7-C8-C17	113.1
C9-C8-C17	111.8
C8-C9-C10	110.3
C9-C10-N11	114.0

**c1cncc(CO[C@@H]2CCN[C@@H]3COCC[C@H]32)c1**

bond	length (Å)
C1:C2	1.393
C2:N3	1.333
N3:C4	1.337
C4:C5	1.390
C5-C6	1.506
C6-O7	1.416
O7-C8	1.423
C8-C9	1.523
C9-C10	1.522
C10-N11	1.460
N11-C12	1.454
C12-C13	1.519
C13-O14	1.413
O14-C15	1.419
C15-C16	1.519
C16-C17	1.523
C5:C18	1.393
C18:C1	1.385
C17-C8	1.517
C17-C12	1.526

angle	value (degrees)
C2-C1-C18	118.6
C1-C2-N3	123.5
C2-N3-C4	116.9
N3-C4-C5	124.4
C4-C5-C6	121.5
C4-C5-C18	117.6
C6-C5-C18	120.8
C5-C6-O7	112.3
C6-O7-C8	113.8
O7-C8-C9	111.7
O7-C8-C17	107.8
C9-C8-C17	110.1
C8-C9-C10	110.4
C9-C10-N11	109.6